**Enthalpies of isomers (calculated, gas phase, 298.15 K, ±0.018 eV)**

**C9H16FNO**

isomer: enthalpy above the lowest of these (eV)
CO/C(CC1CCC1)=N/CCF: 0.585
CC(C)(C)[C@H]1CCN(F)C(=O)C1: 0.577
OCC[C@]1(F)CN[C@@H]2CC[C@@H]2C1: 0.000

**C3H2O3**

O=C=CC(=O)O: 0.000
O=CC(=O)C=O: 1.304